Bond dissociation enthalpy by substituent (calculated, gas phase, 298.15 K, machine-learned potential, ±2 kJ/mol)

{"substituent": "dimethylamino", "molecule": "CN(C)c1cccc(OCC(N)=O)c1", "product": "CN(C)c1[c]c(OCC(N)=O)ccc1 + [H]", "bond_dissociation_enthalpy_kj_per_mol": 466.1}
{"substituent": "cyclopropyl", "molecule": "NC(=O)COc1cccc(C2CC2)c1", "product": "NC(=O)COc1[c]c(C2CC2)ccc1 + [H]", "bond_dissociation_enthalpy_kj_per_mol": 470.1}
{"substituent": "vinyl", "molecule": "C=Cc1cccc(OCC(N)=O)c1", "product": "C=Cc1[c]c(OCC(N)=O)ccc1 + [H]", "bond_dissociation_enthalpy_kj_per_mol": 470.9}
{"substituent": "ethyl", "molecule": "CCc1cccc(OCC(N)=O)c1", "product": "CCc1[c]c(OCC(N)=O)ccc1 + [H]", "bond_dissociation_enthalpy_kj_per_mol": 471.5}
{"substituent": "acetamido", "molecule": "CC(=O)Nc1cccc(OCC(N)=O)c1", "product": "CC(=O)Nc1[c]c(OCC(N)=O)ccc1 + [H]", "bond_dissociation_enthalpy_kj_per_mol": 471.9}
{"substituent": "H", "molecule": "NC(=O)COc1ccccc1", "product": "NC(=O)COc1[c]cccc1 + [H]", "bond_dissociation_enthalpy_kj_per_mol": 472.3}
{"substituent": "aminomethyl", "molecule": "NCc1cccc(OCC(N)=O)c1", "product": "NCc1[c]c(OCC(N)=O)ccc1 + [H]", "bond_dissociation_enthalpy_kj_per_mol": 473.8}
{"substituent": "hydroxymethyl", "molecule": "NC(=O)COc1cccc(CO)c1", "product": "NC(=O)COc1[c]c(CO)ccc1 + [H]", "bond_dissociation_enthalpy_kj_per_mol": 474.8}
{"substituent": "hydroxy", "molecule": "NC(=O)COc1cccc(O)c1", "product": "NC(=O)COc1[c]c(O)ccc1 + [H]", "bond_dissociation_enthalpy_kj_per_mol": 477.2}
{"substituent": "formyl", "molecule": "NC(=O)COc1cccc(C=O)c1", "product": "NC(=O)COc1[c]c(C=O)ccc1 + [H]", "bond_dissociation_enthalpy_kj_per_mol": 478.9}
{"substituent": "chloro", "molecule": "NC(=O)COc1cccc(Cl)c1", "product": "NC(=O)COc1[c]c(Cl)ccc1 + [H]", "bond_dissociation_enthalpy_kj_per_mol": 480.4}
{"substituent": "cyano", "molecule": "N#Cc1cccc(OCC(N)=O)c1", "product": "N#Cc1[c]c(OCC(N)=O)ccc1 + [H]", "bond_dissociation_enthalpy_kj_per_mol": 481.0}

{"substituent": "dimethylamino", "molecule": "CN(C)CC(=O)C(=O)O", "product": "CN(C)[CH]C(=O)C(=O)O + [H]", "bond_dissociation_enthalpy_kj_per_mol": 286.2}
{"substituent": "mercapto", "molecule": "O=C(O)C(=O)CS", "product": "O=C(O)C(=O)[CH]S + [H]", "bond_dissociation_enthalpy_kj_per_mol": 329.7}
{"substituent": "4-methoxyphenyl", "molecule": "COc1ccc(CC(=O)C(=O)O)cc1", "product": "COc1ccc([CH]C(=O)C(=O)O)cc1 + [H]", "bond_dissociation_enthalpy_kj_per_mol": 329.8}
{"substituent": "4-fluorophenyl", "molecule": "O=C(O)C(=O)Cc1ccc(F)cc1", "product": "O=C(O)C(=O)[CH]c1ccc(F)cc1 + [H]", "bond_dissociation_enthalpy_kj_per_mol": 337.5}
{"substituent": "4-chlorophenyl", "molecule": "O=C(O)C(=O)Cc1ccc(Cl)cc1", "product": "O=C(O)C(=O)[CH]c1ccc(Cl)cc1 + [H]", "bond_dissociation_enthalpy_kj_per_mol": 338.1}
{"substituent": "phenyl", "molecule": "O=C(O)C(=O)Cc1ccccc1", "product": "O=C(O)C(=O)[CH]c1ccccc1 + [H]", "bond_dissociation_enthalpy_kj_per_mol": 339.1}
{"substituent": "4-nitrophenyl", "molecule": "O=C(O)C(=O)Cc1ccc([N+](=O)[O-])cc1", "product": "O=C(O)C(=O)[CH]c1ccc([N+](=O)[O-])cc1 + [H]", "bond_dissociation_enthalpy_kj_per_mol": 344.4}
{"substituent": "cyclopropyl", "molecule": "O=C(O)C(=O)CC1CC1", "product": "O=C(O)C(=O)[CH]C1CC1 + [H]", "bond_dissociation_enthalpy_kj_per_mol": 353.3}
{"substituent": "chloro", "molecule": "O=C(O)C(=O)CCl", "product": "O=C(O)C(=O)[CH]Cl + [H]", "bond_dissociation_enthalpy_kj_per_mol": 365.0}
{"substituent": "2-hydroxyethyl", "molecule": "O=C(O)C(=O)CCCO", "product": "O=C(O)C(=O)[CH]CCO + [H]", "bond_dissociation_enthalpy_kj_per_mol": 380.5}
{"substituent": "acetyl", "molecule": "CC(=O)CC(=O)C(=O)O", "product": "CC(=O)[CH]C(=O)C(=O)O + [H]", "bond_dissociation_enthalpy_kj_per_mol": 385.1}
{"substituent": "trifluoromethyl", "molecule": "O=C(O)C(=O)CC(F)(F)F", "product": "O=C(O)C(=O)[CH]C(F)(F)F + [H]", "bond_dissociation_enthalpy_kj_per_mol": 407.4}

{"substituent": "H", "molecule": "COC(C)(O)OC(F)(F)F", "product": "[CH2]OC(C)(O)OC(F)(F)F + [H]", "bond_dissociation_enthalpy_kj_per_mol": 411.2}
{"substituent": "carbamoyl", "molecule": "COC(O)(CC(N)=O)OC(F)(F)F", "product": "[CH2]OC(O)(CC(N)=O)OC(F)(F)F + [H]", "bond_dissociation_enthalpy_kj_per_mol": 416.2}
{"substituent": "fluoro", "molecule": "COC(O)(CF)OC(F)(F)F", "product": "[CH2]OC(O)(CF)OC(F)(F)F + [H]", "bond_dissociation_enthalpy_kj_per_mol": 417.8}
{"substituent": "nitro", "molecule": "COC(O)(C[N+](=O)[O-])OC(F)(F)F", "product": "[CH2]OC(O)(C[N+](=O)[O-])OC(F)(F)F + [H]", "bond_dissociation_enthalpy_kj_per_mol": 418.6}
{"substituent": "mercapto", "molecule": "COC(O)(CS)OC(F)(F)F", "product": "[CH2]OC(O)(CS)OC(F)(F)F + [H]", "bond_dissociation_enthalpy_kj_per_mol": 418.7}
{"substituent": "difluoromethyl", "molecule": "COC(O)(CC(F)F)OC(F)(F)F", "product": "[CH2]OC(O)(CC(F)F)OC(F)(F)F + [H]", "bond_dissociation_enthalpy_kj_per_mol": 420.3}